Computed positions (Å), relaxed positions (Å), forces (eV/Å, ±0.009) and work on the way back, half of force times distance (eV), a distorted molecule. Atoms in the order of the SMILES, hydrogens last

# CO/C=N/C(=O)COC

atom x y z x0 y0 z0 Fx Fy Fz work
C1 3.311 0.183 -1.156 3.351 0.182 -1.062 0.568 1.150 4.231 0.210
O2 2.375 0.992 -1.789 2.434 1.012 -1.787 0.679 0.738 -0.904 0.027
C3 1.173 0.985 -1.352 1.176 0.953 -1.394 -2.984 -1.306 0.765 0.000
N4 0.704 0.138 -0.437 0.766 0.186 -0.461 4.630 1.347 -2.436 0.205
C5 -0.571 0.276 -0.165 -0.611 0.311 -0.167 -5.352 2.102 1.084 0.143
O6 -1.243 1.336 -0.305 -1.248 1.331 -0.273 1.361 -2.402 0.363 0.008
C7 -1.188 -1.040 0.397 -1.181 -0.997 0.344 -2.001 1.115 -3.338 0.105
O8 -2.615 -1.016 0.617 -2.550 -0.973 0.595 2.506 0.102 -0.672 0.091
C9 -2.895 -0.251 1.753 -2.879 -0.267 1.777 1.825 -0.996 1.760 0.044
H10 4.277 0.389 -1.553 4.317 0.353 -1.520 0.422 0.024 -0.523 -0.001
H11 3.033 -0.830 -1.154 3.058 -0.860 -1.146 -0.304 -1.307 -0.395 0.014
H12 3.330 0.478 0.003 3.362 0.466 -0.013 0.064 -0.585 -2.396 0.024
H13 0.516 1.662 -1.949 0.537 1.621 -1.963 0.460 -0.503 0.785 0.010
H14 -0.963 -1.783 -0.379 -0.992 -1.757 -0.416 -0.418 0.064 -0.032 0.007
H15 -0.621 -1.358 1.187 -0.602 -1.280 1.234 1.133 -0.557 2.608 0.050
H16 -2.628 0.803 1.683 -2.629 0.790 1.691 -0.047 -0.069 -0.252 -0.001
H17 -3.917 -0.409 1.890 -3.950 -0.375 1.919 -1.622 0.212 0.563 0.039
H18 -2.328 -0.719 2.658 -2.358 -0.698 2.638 -0.917 0.869 -1.211 0.035

Sum of the work: 1.011 eV. Energy above the relaxed shape: 1.022 eV